# Calculated electron affinities of radicals (gas phase, 298.15 K, ±0.6 kcal/mol)

| radical | anion | electron affinity (kcal/mol) |
| --- | --- | --- |
| COC(=O)COc1cccc(C[NH])c1 | COC(=O)COc1cccc(C[NH-])c1 | 30.3 |
| C=CC1C[N]COC1 | C=CC1C[N-]COC1 | 31.3 |
| COC(=O)[CH]Oc1cccc(CN)c1 | COC(=O)[CH-]Oc1cccc(CN)c1 | 40.1 |
| C=C(C)C1=N[N]C(c2ccc(C#N)cc2)=C1 | C=C(C)c1cc(-c2ccc(C#N)cc2)[n-]n1 | 76.6 |
| C=CC=C(C(=O)B([O])O)c1ccc(Cl)cc1 | C=CC=C(C(=O)B([O-])O)c1ccc(Cl)cc1 | 82.1 |
| [C]#COc1cc(F)ns1 | [C-]#COc1cc(F)ns1 | 84.2 |